Enthalpies of isomers (computed, isolated molecules, 298.15 K)

C4H8N2O3 (±0.19 kcal/mol):

isomer	relative enthalpy (kcal/mol)
NC/C(CC(=O)O)=N/O	0.5
NC/C(CC(=O)O)=N\O	0.0

C16H12ClF (±0.3 kcal/mol):

isomer	relative enthalpy (kcal/mol)
C=C(/C=C\c1ccc(Cl)cc1)c1ccc(F)cc1	2.8
C=C(/C=C/c1ccc(Cl)cc1)c1ccc(F)cc1	0.0

C9H8N2S (±0.5 kcal/mol):

isomer	relative enthalpy (kcal/mol)
C=Cc1ccc2nc(S)[nH]c2c1	9.5
N#Cc1ccc(CC(N)=S)cc1	6.6
Nc1csc(-c2ccccc2)n1	0.0
C#CSc1cc(CC=C)cnn1	93.6
CSc1c(C#N)ccc2c1CN2	43.2

C15H16O (±0.7 kcal/mol):

isomer	relative enthalpy (kcal/mol)
OC(Cc1ccccc1)Cc1ccccc1	1.3
Oc1cccc(CCCc2ccccc2)c1	0.0
C=C/C=C(\C(=O)c1ccccc1)C1CCC1	45.7
C(/C=C\Oc1ccccc1)=C/C=C/C1CC1	64.5
c1ccc([C@H]2CC[C@@H](c3ccco3)C2)cc1	16.1
Cc1cccc(OCCc2ccccc2)c1	8.7
C=C[C@H](C#CC)O/C=C\c1ccc(C)cc1	75.1
CC(=O)[C@@H]1C=C[C@H](Cc2ccccc2)C=C1	21.5
C=C[C@H](Cc1ccccc1)O/C=C\C#CC	73.0
CC(=O)C/C=C/C=C/C=C/c1ccccc1	31.9
c1cc2c(c(Cc3ccoc3)c1)CCCC2	11.7
COCc1ccc(Cc2ccccc2)cc1	15.5

C23H38O (±1 kcal/mol):

isomer	relative enthalpy (kcal/mol)
CC(C)[C@]1(/C=C/[C@H]2CC[C@@H](C)C2)CCC[C@H]2CC[C@H]3CCO[C@H]3[C@H]21	0.0
C1C[C@H]2CCC[C@@H]2[C@H](CO[C@@H]2CCC[C@H]3CCC[C@H]4CC[C@H]4[C@@H]32)C1	8.0

C6H10ClNO2 (±0.5 kcal/mol):

isomer	relative enthalpy (kcal/mol)
C=CCN[C@H](CCl)C(=O)O	1.6
CN(C)[C@H]1C[C@H](Cl)OC1=O	0.0
CC(=O)CC(=N)OCCCl	0.9
O=[N+]([O-])C[C@H](Cl)C1CCC1	70.0